Heats of reaction (calculated, isolated molecules, 298.15 K, ±2 kJ/mol)

reaction: ΔH (kJ/mol)
- CC(=O)NC(C)C + chlorine (ClCl) → CC(=O)NC(C)(C)Cl + hydrogen chloride (Cl): -129
- CC(=O)NC(C)C + water (O) → acetic acid (CC(=O)O) + CC(C)N: 22
- CC(=O)NC(C)C + chlorine (ClCl) → CC(=O)NC(C)CCl + hydrogen chloride (Cl): -123
- CC(=O)NC(C)C + methane (C) → ethane (CC) + CC(C)NC=O: 36
- CC(=O)NC(C)C + methane (C) → ethane (CC) + CCNC(C)=O: 23